# Bonds broken and formed, calculated (gas phase, 298.15 K, bond dissociation enthalpies in kJ/mol, machine-learned potential, ±1.8 kJ/mol)

C=CCC=NO + Br (hydrogen bromide) -> C=CBr + CC=NO: ΔH 22.0 kJ/mol
  broken: C-C in C=CCC=NO 358.7, Br-H in Br (hydrogen bromide) 364.7
  formed: C-Br in C=CBr 333.9, C-H in CC=NO 367.5